Reaction enthalpies from bond strengths (calculated, isolated molecules, 298.15 K, bond dissociation enthalpies in kJ/mol, ±2 kJ/mol)

FC1CCCC(C2CC2)N1 + CCl (chloromethane) -> C (methane) + FC1(Cl)CCCC(C2CC2)N1; broken H-C in FC1CCCC(C2CC2)N1 407.8, C-Cl in CCl (chloromethane) 349.7; formed H-C in C (methane) 438.0, C-Cl in FC1(Cl)CCCC(C2CC2)N1 343.8; ΔH 757.5 - 781.8 = -24.3 kJ/mol